Computed bond dissociation enthalpy by substituent (isolated molecules, 298.15 K, ±2 kJ/mol)

| substituent | molecule | product | bond dissociation enthalpy (kJ/mol) |
| --- | --- | --- | --- |
| amino | COP(OC)OCN | [CH2]OP(OC)OCN + [H] | 407 |
| methyl | CCOP(OC)OC | [CH2]OP(OC)OCC + [H] | 409 |
| vinyl | C=CCOP(OC)OC | [CH2]OP(OC)OCC=C + [H] | 410 |
| 2-oxopropyl | COP(OC)OCCC(C)=O | [CH2]OP(OC)OCCC(C)=O + [H] | 410 |
| methoxymethyl | COCCOP(OC)OC | [CH2]OP(OC)OCCOC + [H] | 410 |
| hydroxy | COP(OC)OCO | [CH2]OP(OC)OCO + [H] | 410 |
| 4-fluorophenyl | COP(OC)OCc1ccc(F)cc1 | [CH2]OP(OC)OCc1ccc(F)cc1 + [H] | 410 |
| methylthio | COP(OC)OCSC | [CH2]OP(OC)OCSC + [H] | 411 |
| benzyl | COP(OC)OCCc1ccccc1 | [CH2]OP(OC)OCCc1ccccc1 + [H] | 411 |
| acetyl | COP(OC)OCC(C)=O | [CH2]OP(OC)OCC(C)=O + [H] | 411 |
| acetamido | COP(OC)OCNC(C)=O | [CH2]OP(OC)OCNC(C)=O + [H] | 411 |
| 4-methoxyphenyl | COc1ccc(COP(OC)OC)cc1 | [CH2]OP(OC)OCc1ccc(OC)cc1 + [H] | 411 |
| 4-chlorophenyl | COP(OC)OCc1ccc(Cl)cc1 | [CH2]OP(OC)OCc1ccc(Cl)cc1 + [H] | 412 |
| formyl | COP(OC)OCC=O | [CH2]OP(OC)OCC=O + [H] | 412 |
| 4-cyanophenyl | COP(OC)OCc1ccc(C#N)cc1 | [CH2]OP(OC)OCc1ccc(C#N)cc1 + [H] | 412 |
| difluoromethyl | COP(OC)OCC(F)F | [CH2]OP(OC)OCC(F)F + [H] | 413 |
| cyanomethyl | COP(OC)OCCC#N | [CH2]OP(OC)OCCC#N + [H] | 414 |
| trifluoromethoxy | COP(OC)OCOC(F)(F)F | [CH2]OP(OC)OCOC(F)(F)F + [H] | 415 |
| cyano | COP(OC)OCC#N | [CH2]OP(OC)OCC#N + [H] | 415 |
| phenoxy | COP(OC)OCOc1ccccc1 | [CH2]OP(OC)OCOc1ccccc1 + [H] | 416 |

| substituent | molecule | product | bond dissociation enthalpy (kJ/mol) |
| --- | --- | --- | --- |
| 2-thienyl | C=CCNC(=O)Nc1cccs1 | C=CC[N]C(=O)Nc1cccs1 + [H] | 419 |
| 4-fluorophenyl | C=CCNC(=O)Nc1ccc(F)cc1 | C=CC[N]C(=O)Nc1ccc(F)cc1 + [H] | 423 |
| isopropyl | C=CCNC(=O)NC(C)C | C=CC[N]C(=O)NC(C)C + [H] | 425 |
| propargyl | C#CCNC(=O)NCC=C | C#CCNC(=O)[N]CC=C + [H] | 427 |
| benzyl | C=CCNC(=O)NCc1ccccc1 | C=CC[N]C(=O)NCc1ccccc1 + [H] | 428 |
| chloromethyl | C=CCNC(=O)NCCl | C=CC[N]C(=O)NCCl + [H] | 434 |
| H | C=CCNC(N)=O | C=CC[N]C(N)=O + [H] | 435 |
| cyanomethyl | C=CCNC(=O)NCC#N | C=CC[N]C(=O)NCC#N + [H] | 435 |
| silyl | C=CCNC(=O)N[SiH3] | C=CC[N]C(=O)N[SiH3] + [H] | 436 |
| fluoromethyl | C=CCNC(=O)NCF | C=CC[N]C(=O)NCF + [H] | 440 |
| methoxy | C=CCNC(=O)NOC | C=CC[N]C(=O)NOC + [H] | 446 |